Isomers (computed, gas phase, 298.15 K):

C15H26O2S (±1.2 kJ/mol)

isomer,enthalpy above the lowest of these (kJ/mol)
O[C@@H]([C@@H]1CCCCCSC1)[C@H]1CC[C@@H]2COC[C@@H]21,0.0
O[C@@H]([C@@H]1CCCCCSC1)[C@@H]1CC[C@@H]2COC[C@@H]21,14.2
O[C@@H]([C@@H]1CCCCCSC1)[C@H]1CC[C@H]2COC[C@@H]21,52.2
O[C@@H]([C@@H]1CCCCCSC1)[C@@H]1CC[C@H]2COC[C@@H]21,58.1

C4H4Cl2O2 (±1.5 kJ/mol)

isomer,enthalpy above the lowest of these (kJ/mol)
O=C1O[C@@H](Cl)C[C@@H]1Cl,0.0
O=C(Cl)CC(=O)CCl,24.0

C8H9FO2 (±2 kJ/mol)

isomer,enthalpy above the lowest of these (kJ/mol)
OC(O)(F)Cc1ccccc1,0.0
CC(O)(O)c1ccc(F)cc1,46.4
OC(O)Cc1ccc(F)cc1,58.8
OC[C@@H](O)c1ccc(F)cc1,94.1
O[C@@H](F)COc1ccccc1,97.3
O=C(O)[C@H]1C=C[C@@H](CF)C=C1,111.5
CC(=O)O[C@H]1C=C[C@@H](F)C=C1,134.5
C#CC[C@@H]1COC(=O)[C@H]1CF,220.3
C=C[C@@H](F)OC(=O)CC#CC,261.4
C#CCCC(=O)O[C@@H](F)C=C,267.0
C#CCC(=O)O[C@@H](C=C)CF,298.0
C=C[C@@H](C#CC)OC(=O)CF,303.0

C5H8BrN (±0.7 kJ/mol)

isomer,enthalpy above the lowest of these (kJ/mol)
C=CCN/C=C\Br,0.0
C=CCN/C=C/Br,12.5

C13H14O3 (±1.1 kJ/mol)

isomer,enthalpy above the lowest of these (kJ/mol)
C=C(CO/C=C/C(C)=O)Oc1ccccc1,0.0
C=C(CO/C=C\C(C)=O)Oc1ccccc1,7.2

C13H22N2O (±1.1 kJ/mol)

isomer,enthalpy above the lowest of these (kJ/mol)
C#C[C@@H]1C[C@@H]2[C@H](CC[C@@H]2NN)C[C@@H]1CCO,0.0
C#C[C@@H]1C[C@@H]2[C@@H](CC[C@@H]2NN)C[C@@H]1CCO,0.6
C#C[C@@H]1C[C@@H]2[C@H](CC[C@@H]2NN)C[C@H]1CCO,6.0
C#C[C@@H]1C[C@@H]2[C@H](CC[C@H]2NN)C[C@H]1CCO,6.6

C15H19Cl2N3O2 (±1.3 kJ/mol)

isomer,enthalpy above the lowest of these (kJ/mol)
CN[C@@]1(Cl)CC[C@@H](Cl)[C@@H](/C=N/O)c2c(NC(C)=O)cccc21,0.0
CN[C@@]1(Cl)CC[C@H](Cl)[C@@H](/C=N/O)c2c(NC(C)=O)cccc21,10.1
CN[C@@]1(Cl)CC[C@H](Cl)[C@H](/C=N/O)c2c(NC(C)=O)cccc21,10.9
CN[C@@]1(Cl)CC[C@@H](Cl)[C@H](/C=N\O)c2c(NC(C)=O)cccc21,14.6

C17H27NOS2 (±1.3 kJ/mol)

isomer,enthalpy above the lowest of these (kJ/mol)
O=C(N[C@@]12CCCS[C@@H]1[C@H]1CCS[C@H]1C2)C1CCCCC1,0.0
O=C(N[C@@]12CCCS[C@@H]1[C@@H]1CCS[C@@H]1C2)C1CCCCC1,5.5
O=C(N[C@@]12CCCS[C@@H]1[C@H]1CCS[C@@H]1C2)C1CCCCC1,26.8
O=C(N[C@@]12CCCS[C@@H]1[C@@H]1CCS[C@H]1C2)C1CCCCC1,43.7